## Bonds broken and formed, computed (gas phase, 298.15 K, bond dissociation enthalpies in kcal/mol, from a machine-learned potential, ±0.4 kcal/mol)

C#CC(C)(C)C + O -> C#CO + CC(C)C
Broken: C-C in C#CC(C)(C)C 122.1, O-H in O 118.6
Formed: C-O in C#CO 122.4, C-H in CC(C)C 96.8
ΔH = 240.7 - 219.2 = 21.5 kcal/mol